Calculated heats of reaction (gas phase, 298.15 K, from a machine-learned potential, ±0.6 kcal/mol):

reaction: heat of reaction (kcal/mol)
O=Cc1ncc(S)cn1 + nitric acid (O[N+](=O)[O-]) ⇌ O=Cc1ncc(S)c([N+](=O)[O-])n1 + water (O): -23.8
O=Cc1ncc(S)cn1 + hydroxylamine (NO) ⇌ ON=Cc1ncc(S)cn1 + water (O): -15.4
O=Cc1ncc(S)cn1 + hydrogen cyanide (C#N) ⇌ N#CC(O)c1ncc(S)cn1: -15.4
O=Cc1ncc(S)cn1 + hydrogen ([H][H]) ⇌ OCc1ncc(S)cn1: -21.9
O=Cc1ncc(S)cn1 + methylamine (CN) ⇌ CN=Cc1ncc(S)cn1 + water (O): -6.6
O=Cc1ncc(S)cn1 + hydrogen peroxide (OO) ⇌ O=C(O)c1ncc(S)cn1 + water (O): -86.5
O=Cc1ncc(S)cn1 + methane (C) ⇌ formaldehyde (C=O) + Cc1ncc(S)cn1: 5.7
O=Cc1ncc(S)cn1 + water (O) ⇌ OC(O)c1ncc(S)cn1: -9.1
COC(O)CC(F)F ⇌ COC(=O)CC(F)F + hydrogen ([H][H]): 3.3
COC(O)CC(F)F ⇌ COC=CC(F)F + water (O): 15.8
COC(O)CC(F)F + methane (C) ⇌ CCC(O)OC + FCF: 9.2
COC(O)CC(F)F + chlorine (ClCl) ⇌ COC(O)CC(F)(F)Cl + hydrogen chloride (Cl): -27.5
COC(O)CC(F)F + methane (C) ⇌ CC(F)F + COC(C)O: 1.7
COC(O)CC(F)F + chlorine (ClCl) ⇌ COC(O)(Cl)CC(F)F + hydrogen chloride (Cl): -31.7
OC1CNCCO1 ⇌ O=C1CNCCO1 + hydrogen ([H][H]): 9.5
OC1CNCCO1 + chlorine (ClCl) ⇌ OC1CNCC(Cl)O1 + hydrogen chloride (Cl): -31.9
OC1CNCCO1 + chlorine (ClCl) ⇌ OC1OCCNC1Cl + hydrogen chloride (Cl): -30.2
OC1CNCCO1 ⇌ C1=COCCN1 + water (O): 12.4
CC(=O)ONCF + methane (C) ⇌ ethane (CC) + O=CONCF: 10.5
CC(=O)ONCF + chlorine (ClCl) ⇌ O=C(CCl)ONCF + hydrogen chloride (Cl): -21.9
CC(=O)ONCF + chlorine (ClCl) ⇌ CC(=O)ONC(F)Cl + hydrogen chloride (Cl): -28.1
C#CCC(=O)OCF + methane (C) ⇌ ethylacetylene (C#CCC) + O=COCF: 6.8
C#CCC(=O)OCF + hydrogen ([H][H]) ⇌ C=CCC(=O)OCF: -42.6
C#CCC(=O)OCF + water (O) ⇌ carboxymethylacetylene (C#CCC(=O)O) + OCF: -0.2
C#CCC(=O)OCF + chlorine (ClCl) ⇌ C#CCC(=O)OC(F)Cl + hydrogen chloride (Cl): -28.3
C#CCC(=O)OCF + chlorine (ClCl) ⇌ C#CC(Cl)C(=O)OCF + hydrogen chloride (Cl): -21.5
C#CCC(=O)OCF + methane (C) ⇌ propyne (C#CC) + CC(=O)OCF: -1.8
NCNS(=O)(=O)CN + chlorine (ClCl) ⇌ NCNS(=O)(=O)C(N)Cl + hydrogen chloride (Cl): -28.6
NCNS(=O)(=O)CN + chlorine (ClCl) ⇌ NCS(=O)(=O)NC(N)Cl + hydrogen chloride (Cl): -33.0